# Effects of one substituent (calculated, gas phase, 298.15 K, ±0.02 eV)

## Bond dissociation enthalpy

substituent,molecule,product,bond dissociation enthalpy (eV)
ethyl,CCCCCCCCl,CCCC[CH]CCCl + [H],4.310
cyano,N#CCCCCCCl,N#CCC[CH]CCCl + [H],4.325
methylsulfonyl,CS(=O)(=O)CCCCCCl,CS(=O)(=O)CC[CH]CCCl + [H],4.320
phenyl,ClCCCCCc1ccccc1,ClCC[CH]CCc1ccccc1 + [H],4.286
trifluoromethyl,FC(F)(F)CCCCCCl,FC(F)(F)CC[CH]CCCl + [H],4.301
isopropyl,CC(C)CCCCCCl,CC(C)CC[CH]CCCl + [H],4.299
carbamoyl,NC(=O)CCCCCCl,NC(=O)CC[CH]CCCl + [H],4.313
fluoro,FCCCCCCl,FCC[CH]CCCl + [H],4.324
methyl,CCCCCCCl,CCC[CH]CCCl + [H],4.299
chloro,ClCCCCCCl,ClCC[CH]CCCl + [H],4.304
dimethylamino,CN(C)CCCCCCl,CN(C)CC[CH]CCCl + [H],4.292
formyl,O=CCCCCCCl,O=CCC[CH]CCCl + [H],4.298
methoxy,COCCCCCCl,COCC[CH]CCCl + [H],4.311
amino,NCCCCCCl,NCC[CH]CCCl + [H],4.294
bromo,ClCCCCCBr,ClCC[CH]CCBr + [H],4.316
acetoxy,CC(=O)OCCCCCCl,CC(=O)OCC[CH]CCCl + [H],4.277
methylthio,CSCCCCCCl,CSCC[CH]CCCl + [H],4.281
ethynyl,C#CCCCCCCl,C#CCC[CH]CCCl + [H],4.313
cyclopropyl,ClCCCCCC1CC1,ClCC[CH]CCC1CC1 + [H],4.303
benzyl,ClCCCCCCc1ccccc1,ClCC[CH]CCCc1ccccc1 + [H],4.298

substituent,molecule,product,bond dissociation enthalpy (eV)
acetyl,CC(=O)c1cccc(NC(=O)CBr)c1,CC(=O)c1cccc(NC(=O)[CH]Br)c1 + [H],4.068
chloro,O=C(CBr)Nc1cccc(Cl)c1,O=C([CH]Br)Nc1cccc(Cl)c1 + [H],4.073
hydroxymethyl,O=C(CBr)Nc1cccc(CO)c1,O=C([CH]Br)Nc1cccc(CO)c1 + [H],4.072
cyano,N#Cc1cccc(NC(=O)CBr)c1,N#Cc1cccc(NC(=O)[CH]Br)c1 + [H],4.061
carbamoyl,NC(=O)c1cccc(NC(=O)CBr)c1,NC(=O)c1cccc(NC(=O)[CH]Br)c1 + [H],4.070
dimethylamino,CN(C)c1cccc(NC(=O)CBr)c1,CN(C)c1cccc(NC(=O)[CH]Br)c1 + [H],4.072
bromo,O=C(CBr)Nc1cccc(Br)c1,O=C([CH]Br)Nc1cccc(Br)c1 + [H],4.072
ethynyl,C#Cc1cccc(NC(=O)CBr)c1,C#Cc1cccc(NC(=O)[CH]Br)c1 + [H],4.072
aminomethyl,NCc1cccc(NC(=O)CBr)c1,NCc1cccc(NC(=O)[CH]Br)c1 + [H],4.074
methyl,Cc1cccc(NC(=O)CBr)c1,Cc1cccc(NC(=O)[CH]Br)c1 + [H],4.075
fluoro,O=C(CBr)Nc1cccc(F)c1,O=C([CH]Br)Nc1cccc(F)c1 + [H],4.073
phenyl,O=C(CBr)Nc1cccc(-c2ccccc2)c1,O=C([CH]Br)Nc1cccc(-c2ccccc2)c1 + [H],4.072
acetamido,CC(=O)Nc1cccc(NC(=O)CBr)c1,CC(=O)Nc1cccc(NC(=O)[CH]Br)c1 + [H],4.069
tert-butyl,CC(C)(C)c1cccc(NC(=O)CBr)c1,CC(C)(C)c1cccc(NC(=O)[CH]Br)c1 + [H],4.073
carboxy,O=C(CBr)Nc1cccc(C(=O)O)c1,O=C([CH]Br)Nc1cccc(C(=O)O)c1 + [H],4.069
acetoxy,CC(=O)Oc1cccc(NC(=O)CBr)c1,CC(=O)Oc1cccc(NC(=O)[CH]Br)c1 + [H],4.073
mercapto,O=C(CBr)Nc1cccc(S)c1,O=C([CH]Br)Nc1cccc(S)c1 + [H],4.073
trifluoromethyl,O=C(CBr)Nc1cccc(C(F)(F)F)c1,O=C([CH]Br)Nc1cccc(C(F)(F)F)c1 + [H],4.070
ethyl,CCc1cccc(NC(=O)CBr)c1,CCc1cccc(NC(=O)[CH]Br)c1 + [H],4.074
H,O=C(CBr)Nc1ccccc1,O=C([CH]Br)Nc1ccccc1 + [H],4.076

## Proton affinity

substituent,molecule,product,proton affinity (eV)
hydroxymethyl,O=[N+]([O-])c1cccc(OCCO)c1,O=[N+]([O-])c1cccc([OH+]CCO)c1,8.138
carboxy,O=C(O)COc1cccc([N+](=O)[O-])c1,O=C(O)C[OH+]c1cccc([N+](=O)[O-])c1,7.941
methyl,CCOc1cccc([N+](=O)[O-])c1,CC[OH+]c1cccc([N+](=O)[O-])c1,7.859
fluoro,O=[N+]([O-])c1cccc(OCF)c1,O=[N+]([O-])c1cccc([OH+]CF)c1,7.343
trifluoromethyl,O=[N+]([O-])c1cccc(OCC(F)(F)F)c1,O=[N+]([O-])c1cccc([OH+]CC(F)(F)F)c1,7.301
ethynyl,C#CCOc1cccc([N+](=O)[O-])c1,C#CC[OH+]c1cccc([N+](=O)[O-])c1,7.727
phenyl,O=[N+]([O-])c1cccc(OCc2ccccc2)c1,O=[N+]([O-])c1cccc([OH+]Cc2ccccc2)c1,8.116
formyl,O=CCOc1cccc([N+](=O)[O-])c1,O=CC[OH+]c1cccc([N+](=O)[O-])c1,7.906
cyclopropyl,O=[N+]([O-])c1cccc(OCC2CC2)c1,O=[N+]([O-])c1cccc([OH+]CC2CC2)c1,8.075
benzyl,O=[N+]([O-])c1cccc(OCCc2ccccc2)c1,O=[N+]([O-])c1cccc([OH+]CCc2ccccc2)c1,8.313
vinyl,C=CCOc1cccc([N+](=O)[O-])c1,C=CC[OH+]c1cccc([N+](=O)[O-])c1,7.949
methylthio,CSCOc1cccc([N+](=O)[O-])c1,CSC[OH+]c1cccc([N+](=O)[O-])c1,7.957
tert-butyl,CC(C)(C)COc1cccc([N+](=O)[O-])c1,CC(C)(C)C[OH+]c1cccc([N+](=O)[O-])c1,8.012
ethyl,CCCOc1cccc([N+](=O)[O-])c1,CCC[OH+]c1cccc([N+](=O)[O-])c1,7.937
acetyl,CC(=O)COc1cccc([N+](=O)[O-])c1,CC(=O)C[OH+]c1cccc([N+](=O)[O-])c1,8.204
mercapto,O=[N+]([O-])c1cccc(OCS)c1,O=[N+]([O-])c1cccc([OH+]CS)c1,7.779
cyano,N#CCOc1cccc([N+](=O)[O-])c1,N#CC[OH+]c1cccc([N+](=O)[O-])c1,7.189
methoxycarbonyl,COC(=O)COc1cccc([N+](=O)[O-])c1,COC(=O)C[OH+]c1cccc([N+](=O)[O-])c1,8.143
H,COc1cccc([N+](=O)[O-])c1,C[OH+]c1cccc([N+](=O)[O-])c1,7.666
methylsulfonyl,CS(=O)(=O)COc1cccc([N+](=O)[O-])c1,CS(=O)(=O)C[OH+]c1cccc([N+](=O)[O-])c1,7.752